Isomers, computed (isolated molecules, 298.15 K)

C7H13N5O3S (±3 kJ/mol)

isomer: ΔH relative to the lowest isomer listed (kJ/mol)
- CC(=O)C[C@](C)(CS(N)(=O)=O)n1ncnn1: 0
- N[C@H](O)[C@@H]1C[C@H](NS(=O)(=O)c2c[nH]nn2)C1: 99
- CC[C@](C)([C@H](Nc1nnns1)OC)[N+](=O)[O-]: 282

C5H5BrO2 (±0.8 kJ/mol)

- C=C(/C=C/Br)C(=O)O: 0
- C=C(/C=C\Br)C(=O)O: 7

C12H20N6O5S (±1.4 kJ/mol)

- CC(C)NC(=O)[C@@]1(S(=O)(=O)Nc2nnc[nH]2)[C@@H](C(N)=O)[C@H]1CCO: 0
- CC(C)NC(=O)[C@]1(S(=O)(=O)Nc2nnc[nH]2)[C@H](CCO)[C@H]1C(N)=O: 7
- CC(C)NC(=O)[C@]1(S(=O)(=O)Nc2nnc[nH]2)[C@@H](CCO)[C@@H]1C(N)=O: 12
- CC(C)NC(=O)[C@]1(S(=O)(=O)Nc2nnc[nH]2)[C@@H](C(N)=O)[C@H]1CCO: 24